Computed heats of reaction (gas phase, 298.15 K, ±0.8 kcal/mol):

reaction	type	ΔH (kcal/mol)	Gibbs energy of reaction (kcal/mol)
c1ccc(C2CCCC2C2CC2)cc1 + [H][H] (hydrogen) → CC(C)C1CCCC1c1ccccc1	opening of the three-membered ring with hydrogen	-36.4	-27.7
c1ccc(C2CCCC2C2CC2)cc1 + [H][H] (hydrogen) → CCCC1CCCC1c1ccccc1	opening of the three-membered ring with hydrogen	-35.9	-28.2
c1ccc(C2CCCC2C2CC2)cc1 + ClCl (chlorine) → ClC1CCC(C2CC2)C1c1ccccc1 + Cl (hydrogen chloride)	chlorination of a saturated carbon	-31.5	-30.7
c1ccc(C2CCCC2C2CC2)cc1 + ClCl (chlorine) → Clc1ccc(C2CCCC2C2CC2)cc1 + Cl (hydrogen chloride)	chlorination of the aromatic ring	-29.6	-29.0